## Torsional energies of O=C(O)[C@@H]1CCCO1 (computed, isolated molecules, the rest relaxed at each angle, atoms numbered as in the SMILES, hydrogens last, from a machine-learned potential, ±0.1 kcal/mol)

O1-C2-C4-C5 angle (degrees): torsional energy (kcal/mol)
-150: 9.2
-120: 4.8
-90: 1.0
-60: 0.0
-30: 1.0
0: 4.1
30: 6.1
60: 6.8
90: 6.5
120: 7.0
150: 9.4
180: 10.6